Interaction energies, computed (gas phase, molecules kept rigid in the shapes that they have in contact, zero with the same shapes far apart, ±0.1 kcal/mol)

**C#CCC(O)O and chlorobenzene, Clc1ccccc1, C···C**

distance (Å): interaction energy (kcal/mol)
3.00: -2.2
3.20: -4.4
3.40: -4.9
3.60: -4.6
3.80: -4.0
4.10: -3.1
4.40: -2.3
4.90: -1.4
5.40: -0.9
6.40: -0.4
7.40: -0.2
9.40: -0.1

**ethane, CC and chlorobenzene, Clc1ccccc1, C···Cl**

3.67: -1.3
3.87: -2.3
4.07: -2.6
4.27: -2.4
4.47: -2.2
4.77: -1.7
5.07: -1.3
5.57: -0.8
6.07: -0.5
7.07: -0.2
8.07: -0.1
10.07: 0.0

**FCC[SiH3] and c1cnc[nH]1, Si···N**

2.80: -3.9
3.00: -5.6
3.20: -6.0
3.40: -5.8
3.60: -5.2
3.90: -4.3
4.20: -3.4
4.70: -2.2
5.20: -1.4
6.20: -0.6
7.20: -0.3
9.20: -0.1